**Reaction enthalpies from bond strengths, calculated (gas phase, 298.15 K, bond dissociation enthalpies in kJ/mol, ±2 kJ/mol)**

COC(=O)COC(=O)NCS(C)(=O)=O + water, O -> COC(=O)O + COC(=O)NCS(C)(=O)=O; broken C-C in COC(=O)COC(=O)NCS(C)(=O)=O 390, O-H in water, O 496; formed C-O in COC(=O)O 468, C-H in COC(=O)NCS(C)(=O)=O 417; ΔH 886 - 885 = 1 kJ/mol

COC(=O)COC(=O)NCSC + water, O -> COC(=O)CO + CSCNC(=O)O; broken C-O in COC(=O)COC(=O)NCSC 355, O-H in water, O 496; formed C-O in COC(=O)CO 380, O-H in CSCNC(=O)O 462; ΔH 851 - 842 = 9 kJ/mol